# Geometry (computed, gas phase, Å, at the energy minimum)

## CS[C@@]1(S(N)(=O)=O)CCCCN1, C6H14N2O2S2

26
CS[C@@]1(S(N)(=O)=O)CCCCN1 C6H14N2O2S2
C 0.310 -1.529 2.301
S -0.249 0.117 1.822
C 0.370 0.287 0.117
S 2.114 0.799 0.170
N 2.196 2.113 1.130
O 2.847 -0.246 0.809
O 2.441 1.235 -1.153
C 0.278 -0.991 -0.720
C -1.180 -1.328 -1.018
C -1.875 -0.140 -1.675
C -1.740 1.103 -0.805
N -0.347 1.418 -0.456
H -0.224 -2.303 1.757
H 0.072 -1.612 3.359
H 1.383 -1.625 2.161
H 1.659 2.878 0.743
H 1.902 1.893 2.073
H 0.807 -0.796 -1.656
H 0.794 -1.813 -0.227
H -1.223 -2.205 -1.664
H -1.697 -1.582 -0.089
H -1.421 0.051 -2.652
H -2.930 -0.357 -1.845
H -2.296 0.968 0.123
H -2.147 1.980 -1.306
H 0.154 1.686 -1.298

Rotational constants (GHz): 1.031, 0.685, 0.566

## C=C[C@@H](OC/C=C\C(C)C)c1ccccc1, C15H20O

36
C=C[C@@H](OC/C=C\C(C)C)c1ccccc1 C15H20O
C -0.284 -0.420 -3.892
C -0.163 -1.277 -2.882
C -0.312 -0.889 -1.443
O -1.323 -1.722 -0.898
C -1.752 -1.303 0.397
C -2.588 -0.062 0.332
C -2.243 1.148 0.786
C -0.957 1.549 1.445
C -0.378 2.774 0.738
C -1.187 1.852 2.925
C 1.006 -1.054 -0.711
C 1.878 0.024 -0.581
C 3.109 -0.134 0.046
C 3.477 -1.376 0.553
C 2.608 -2.456 0.429
C 1.380 -2.296 -0.202
H -0.524 0.621 -3.716
H -0.147 -0.733 -4.916
H 0.073 -2.320 -3.062
H -0.620 0.161 -1.388
H -0.892 -1.176 1.057
H -2.348 -2.132 0.775
H -3.553 -0.179 -0.147
H -2.965 1.953 0.674
H -0.233 0.737 1.365
H -0.212 2.579 -0.322
H 0.572 3.065 1.186
H -1.064 3.619 0.819
H -0.263 2.182 3.399
H -1.928 2.645 3.040
H -1.552 0.973 3.453
H 1.593 0.992 -0.974
H 3.778 0.710 0.142
H 4.432 -1.501 1.043
H 2.889 -3.423 0.824
H 0.697 -3.130 -0.294

Rotational constants (GHz): 0.587, 0.416, 0.325

## CC(C)C/C=C/C(=O)CBr, C8H13BrO

23
CC(C)C/C=C/C(=O)CBr C8H13BrO
C 2.124 -1.289 2.200
C 1.474 -0.293 1.249
C 2.078 -0.402 -0.145
C -0.044 -0.518 1.212
C -0.763 0.540 0.447
C -1.462 0.336 -0.673
C -2.133 1.458 -1.366
O -2.127 2.600 -0.956
C -2.879 1.124 -2.640
Br -1.628 0.456 -3.969
H 3.203 -1.142 2.242
H 1.727 -1.190 3.210
H 1.940 -2.311 1.864
H 1.654 0.718 1.628
H 1.631 0.313 -0.836
H 3.152 -0.223 -0.118
H 1.916 -1.403 -0.550
H -0.419 -0.524 2.239
H -0.251 -1.501 0.782
H -0.697 1.559 0.817
H -1.549 -0.652 -1.107
H -3.605 0.331 -2.483
H -3.343 2.014 -3.046

Rotational constants (GHz): 1.598, 0.352, 0.306

## C=CC1(S)CC1, C5H8S

14
C=CC1(S)CC1 C5H8S
C -1.178 -0.181 1.665
C -0.869 0.611 0.639
C -0.016 0.221 -0.510
S -0.760 0.489 -2.115
C 1.456 0.552 -0.473
C 1.000 -0.877 -0.376
H -0.819 -1.199 1.725
H -1.803 0.175 2.470
H -1.265 1.620 0.597
H -1.719 -0.440 -2.006
H 1.818 1.026 0.427
H 1.919 0.876 -1.393
H 1.151 -1.512 -1.234
H 1.086 -1.362 0.584

Rotational constants (GHz): 4.036, 2.451, 1.817